Reaction energies, calculated (isolated molecules, 298.15 K, ±0.7 kcal/mol):

reaction: type | heat of reaction (kcal/mol) | ΔG (kcal/mol)
- CBr + CCc1cccc(F)c1 = Fc1cccc(CCBr)c1 + C: reverse of the exchange of groups with methane | -4.2 | -2.9
- Fc1ccc(Cl)c(CCBr)c1 + Cl = Fc1cccc(CCBr)c1 + ClCl: reverse of the chlorination of the aromatic ring | 29.1 | 27.8
- CCBr + Cc1cccc(F)c1 = Fc1cccc(CCBr)c1 + C: reverse of the exchange of groups with methane | -2.5 | 0.0
- O=[N+]([O-])c1ccc(F)cc1CCBr + O = Fc1cccc(CCBr)c1 + O[N+](=O)[O-]: reverse of the nitration of the aromatic ring with nitric acid | 27.7 | 25.4
- OCc1csc(C=NO)n1 + O = O=Cc1nc(CO)cs1 + NO: reverse of the oxime formation | 14.1 | 12.3
- OCc1csc(CO)n1 = O=Cc1nc(CO)cs1 + [H][H]: reverse of the hydrogenation of the C=O bond | 16.7 | 8.4
- O=Cc1nc(CO)c([N+](=O)[O-])s1 + O = O=Cc1nc(CO)cs1 + O[N+](=O)[O-]: reverse of the nitration of the aromatic ring with nitric acid | 22.4 | 20.4
- O=Cc1nc(CO)c(Cl)s1 + Cl = O=Cc1nc(CO)cs1 + ClCl: reverse of the chlorination of the aromatic ring | 24.4 | 23.9
- O=[N+]([O-])c1cccc(-c2ncc(Cl)cn2)c1 + O = Clc1cnc(-c2ccccc2)nc1 + O[N+](=O)[O-]: reverse of the nitration of the aromatic ring with nitric acid | 30.2 | 29.1
- O=[N+]([O-])c1ccc(-c2ncc(Cl)cn2)cc1 + O = Clc1cnc(-c2ccccc2)nc1 + O[N+](=O)[O-]: reverse of the nitration of the aromatic ring with nitric acid | 30.2 | 28.7
- Clc1cnc(-c2ccccc2Cl)nc1 + Cl = Clc1cnc(-c2ccccc2)nc1 + ClCl: reverse of the chlorination of the aromatic ring | 24.2 | 24.0
- Clc1ccc(-c2ncc(Cl)cn2)cc1 + Cl = Clc1cnc(-c2ccccc2)nc1 + ClCl: reverse of the chlorination of the aromatic ring | 29.6 | 29.0
- C=Cc1c[nH]c2cc(C(F)(F)F)ccc12 = C#Cc1c[nH]c2cc(C(F)(F)F)ccc12 + [H][H]: reverse of the hydrogenation of the C#C bond to C=C | 40.1 | 31.3
- C#Cc1c[nH]c2c(Cl)c(C(F)(F)F)ccc12 + Cl = C#Cc1c[nH]c2cc(C(F)(F)F)ccc12 + ClCl: reverse of the chlorination of the aromatic ring | 26.8 | 26.1
- C#Cc1c[nH]c2cc(C(F)(F)F)c([N+](=O)[O-])cc12 + O = C#Cc1c[nH]c2cc(C(F)(F)F)ccc12 + O[N+](=O)[O-]: reverse of the nitration of the aromatic ring with nitric acid | 22.5 | 20.7
- C#C + Cc1c[nH]c2cc(C(F)(F)F)ccc12 = C#Cc1c[nH]c2cc(C(F)(F)F)ccc12 + C: reverse of the exchange of groups with methane | -8.7 | -8.4
- NC(CS)C(F)Cl + Cl = NC(CF)CS + ClCl: reverse of the chlorination of a saturated carbon | 31.5 | 30.7
- CC(N)CS + CF = NC(CF)CS + C: reverse of the exchange of groups with methane | -5.3 | -4.1
- NC(CF)C(S)Cl + Cl = NC(CF)CS + ClCl: reverse of the chlorination of a saturated carbon | 28.0 | 27.3
- CC(N)CF + CS = NC(CF)CS + C: reverse of the exchange of groups with methane | -3.5 | -1.4
- CC(=O)CN + O=C(O)CCO = CC(=O)CNC(=O)CCO + O: reverse of the hydrolysis of the C(=O)-N bond | -7.9 | -4.8
- COC(C)(O)CNC(=O)CCO = CC(=O)CNC(=O)CCO + CO: reverse of the addition of methanol to the carbonyl group | 8.9 | -4.0
- CN=C(C)CNC(=O)CCO + O = CC(=O)CNC(=O)CCO + CN: reverse of the imine formation with methylamine | 2.7 | 1.4
- CC(=O)CNC(=O)CC=O + [H][H] = CC(=O)CNC(=O)CCO: reverse of the loss of hydrogen from the alcohol | -21.2 | -10.7